Enthalpies of homolysis (calculated, isolated molecules, 298.15 K, from a machine-learned potential, ±1.8 kJ/mol)

**CC(=O)NCOC=O**

bond: radicals formed; enthalpy of homolysis (kJ/mol)
C-O: [CH2]NC(C)=O + [O]C=O; 370.9
C-C: methyl radical, [CH3] + O=[C]NCOC=O; 374.0
C-H: CC(=O)N[CH]OC=O + hydrogen atom, [H]; 410.5
C-N: acetyl radical, C[C]=O + [NH]COC=O; 411.3
C-H: [CH2]C(=O)NCOC=O + hydrogen atom, [H]; 411.5
C-N: CC([NH])=O + [CH2]OC=O; 413.1
C-H: CC(=O)NCO[C]=O + hydrogen atom, [H]; 415.8
C-O: CC(=O)NC[O] + formyl radical, [CH]=O; 420.4
N-H: CC(=O)[N]COC=O + hydrogen atom, [H]; 462.5

**CC(C)(C)COC=O**

C-C: tert-butyl radical, C[C](C)C + [CH2]OC=O; 367.2
C-C: methyl radical, [CH3] + C[C](C)COC=O; 368.6
C-O: [CH2]C(C)(C)C + [O]C=O; 389.9
C-H: CC(C)(C)CO[C]=O + hydrogen atom, [H]; 413.4
C-H: CC(C)(C)[CH]OC=O + hydrogen atom, [H]; 414.3
C-O: CC(C)(C)C[O] + formyl radical, [CH]=O; 415.8
C-H: [CH2]C(C)(C)COC=O + hydrogen atom, [H]; 430.8

**CC(C)COC=O**

C-C: isopropyl radical, C[CH]C + [CH2]OC=O; 370.8
C-C: methyl radical, [CH3] + C[CH]COC=O; 373.1
C-O: [CH2]C(C)C + [O]C=O; 387.6
C-H: C[C](C)COC=O + hydrogen atom, [H]; 407.8
C-H: CC(C)[CH]OC=O + hydrogen atom, [H]; 412.5
C-H: CC(C)CO[C]=O + hydrogen atom, [H]; 413.5
C-O: CC(C)C[O] + formyl radical, [CH]=O; 418.0
C-H: [CH2]C(C)COC=O + hydrogen atom, [H]; 426.9

**CN(C)COC=O**

C-N: methyl radical, [CH3] + C[N]COC=O; 341.5
C-N: C[N]C + [CH2]OC=O; 349.8
C-O: [CH2]N(C)C + [O]C=O; 366.9
C-H: [CH2]N(C)COC=O + hydrogen atom, [H]; 393.4
C-H: CN(C)CO[C]=O + hydrogen atom, [H]; 405.2
C-H: CN(C)[CH]OC=O + hydrogen atom, [H]; 412.2
C-O: CN(C)C[O] + formyl radical, [CH]=O; 416.3

**COC(=O)COC=O**

C-O: [CH2]C(=O)OC + [O]C=O; 356.2
C-O: methyl radical, [CH3] + [O]C(=O)COC=O; 376.6
C-C: CO[C]=O + [CH2]OC=O; 379.2
C-H: COC(=O)[CH]OC=O + hydrogen atom, [H]; 391.9
C-H: [CH2]OC(=O)COC=O + hydrogen atom, [H]; 418.4
C-H: COC(=O)CO[C]=O + hydrogen atom, [H]; 419.6
C-O: methoxy radical, C[O] + O=[C]COC=O; 420.4
C-O: COC(=O)C[O] + formyl radical, [CH]=O; 423.7

**COCCOC=O**

C-O: methyl radical, [CH3] + [O]CCOC=O; 352.1
C-O: methoxy radical, C[O] + [CH2]COC=O; 358.5
C-C: [CH2]OC + [CH2]OC=O; 359.2
C-O: [CH2]COC + [O]C=O; 383.4
C-H: CO[CH]COC=O + hydrogen atom, [H]; 394.6
C-H: [CH2]OCCOC=O + hydrogen atom, [H]; 403.4
C-H: COCCO[C]=O + hydrogen atom, [H]; 413.0
C-H: COC[CH]OC=O + hydrogen atom, [H]; 413.6
C-O: COCC[O] + formyl radical, [CH]=O; 416.5

**COCOC=O**

C-O: methyl radical, [CH3] + [O]COC=O; 345.8
C-O: methoxy radical, C[O] + [CH2]OC=O; 370.1
C-O: [CH2]OC + [O]C=O; 382.9
C-O: COC[O] + formyl radical, [CH]=O; 401.8
C-H: COCO[C]=O + hydrogen atom, [H]; 407.4
C-H: CO[CH]OC=O + hydrogen atom, [H]; 409.4
C-H: [CH2]OCOC=O + hydrogen atom, [H]; 411.4

**CP(C)COC=O**

C-P: C[P]C + [CH2]OC=O; 296.9
C-P: methyl radical, [CH3] + C[P]COC=O; 316.2
C-O: [CH2]P(C)C + [O]C=O; 354.2
C-O: CP(C)C[O] + formyl radical, [CH]=O; 384.4
C-H: CP(C)[CH]OC=O + hydrogen atom, [H]; 397.8
C-H: CP(C)CO[C]=O + hydrogen atom, [H]; 410.9
C-H: [CH2]P(C)COC=O + hydrogen atom, [H]; 411.8